# Calculated conformers of CC(=O)[C@@H](O)/C=C\CN (isolated molecules, atoms numbered as in the SMILES, hydrogens last, ±0.1 kcal/mol)

| conformer | shape | ΔE (kcal/mol) |
| --- | --- | --- |
| 1 | C1-C2-C4-O5 -179°; C2-C4-O5-H14 -2°; C2-C4-C6-C7 117°; C6-C7-C8-N9 -78°; C7-C8-N9-H19 -174°; hydrogen bond O5-H···O3 1.96 Å | 0.00 |
| 2 | C1-C2-C4-O5 179°; C2-C4-O5-H14 -1°; C2-C4-C6-C7 98°; C6-C7-C8-N9 136°; C7-C8-N9-H19 175°; hydrogen bond O5-H···O3 1.97 Å | 0.04 |
| 3 | C1-C2-C4-O5 25°; C2-C4-O5-H14 177°; C2-C4-C6-C7 167°; C6-C7-C8-N9 70°; C7-C8-N9-H19 60°; hydrogen bond O5-H···N9 1.90 Å | 0.14 |
| 4 | C1-C2-C4-O5 178°; C2-C4-O5-H14 0°; C2-C4-C6-C7 106°; C6-C7-C8-N9 -113°; C7-C8-N9-H19 52°; hydrogen bond O5-H···O3 1.98 Å | 0.75 |